Distorted molecules, computed forces (meV/Å, ±9) and positions (Å). Atoms in the order of the SMILES, hydrogens last

O=[N+]([O-])/C=C\C=C\C(F)(F)F

Energy above the relaxed shape: 1280 meV

O1: force (-154, -1270, -492); at (1.346, -2.270, -0.473)
N2: force (-1709, -116, -153); at (0.307, -2.726, -0.941)
O3: force (1579, 1586, 782); at (0.009, -3.887, -1.327)
C4: force (87, -1102, -745); at (-0.841, -1.819, -1.044)
C5: force (187, 3791, 1459); at (-0.936, -0.584, -0.630)
C6: force (-5980, 3482, -693); at (0.115, 0.217, 0.089)
C7: force (5008, -5709, -1403); at (-0.192, 1.505, 0.519)
C8: force (894, -2178, 4667); at (0.787, 2.326, 1.178)
F9: force (-631, 365, -1055); at (1.910, 1.628, 1.573)
F10: force (-461, 167, 361); at (0.244, 2.686, 2.375)
F11: force (1019, 2522, -2308); at (1.141, 3.406, 0.646)
H12: force (-494, -738, -354); at (-1.649, -2.244, -1.572)
H13: force (1249, -1315, 22); at (-1.891, 0.017, -0.794)
H14: force (4388, -1921, 1150); at (0.927, -0.270, 0.325)
H15: force (-4980, 2435, -1238); at (-1.033, 1.929, 0.307)

COC/C(O)=C\Br

Energy above the relaxed shape: 746 meV

C1: force (-2652, 491, -3008); at (-1.781, -0.577, -0.310)
O2: force (2921, 1637, 914); at (-0.771, -0.506, -1.279)
C3: force (-5379, -161, 1733); at (0.303, 0.512, -0.807)
C4: force (1025, 897, 161); at (1.031, -0.090, 0.324)
O5: force (216, -653, 192); at (1.294, -1.396, 0.225)
C6: force (-821, 1608, -405); at (1.585, 0.589, 1.324)
Br7: force (255, -1059, 38); at (1.327, 2.512, 1.473)
H8: force (250, -1047, -110); at (-2.305, 0.424, -0.245)
H9: force (878, -803, 1676); at (-1.502, -0.830, 0.658)
H10: force (322, 1048, 1327); at (-2.445, -1.358, -0.809)
H11: force (1567, 412, -1890); at (0.824, 0.738, -1.659)
H12: force (1356, -1481, -743); at (-0.319, 1.432, -0.443)
H13: force (-427, -621, -605); at (0.674, -1.699, -0.432)
H14: force (489, -266, 718); at (2.199, 0.151, 2.058)